Distorted molecules: calculated positions (Å) and forces (kJ/mol/Å, ±0.9); atoms in the order of the SMILES, hydrogens last

## FCCCC[SiH3]

Energy above the relaxed shape: 125.9 kJ/mol

F1: at (-0.500, -1.626, -2.567); force (-602.1, -315.8, -96.6)
C2: at (0.594, -1.067, -2.404); force (675.9, 429.4, 120.7)
C3: at (0.886, -0.867, -0.866); force (-89.1, 53.6, -139.3)
C4: at (-0.189, 0.027, -0.254); force (388.5, -30.9, 347.0)
C5: at (0.129, 0.231, 1.330); force (18.1, 185.4, -239.1)
Si6: at (-1.041, 1.388, 2.182); force (-131.1, 31.4, -71.9)
H7: at (0.546, 0.026, -2.879); force (47.6, -208.1, 61.0)
H8: at (1.435, -1.703, -2.843); force (-83.9, 101.5, 20.6)
H9: at (1.876, -0.443, -0.702); force (-5.0, 10.1, -16.5)
H10: at (0.867, -1.819, -0.390); force (2.0, -91.5, 31.8)
H11: at (-0.096, 0.971, -0.622); force (11.8, 258.0, -146.6)
H12: at (-1.144, -0.269, -0.349); force (-308.4, -139.9, -52.4)
H13: at (0.050, -0.700, 1.753); force (16.3, -218.6, 126.9)
H14: at (1.153, 0.640, 1.427); force (-34.2, -44.8, -1.5)
H15: at (-0.849, 1.512, 3.645); force (19.8, 12.6, -14.9)
H16: at (-2.449, 0.860, 1.983); force (50.5, 12.4, 15.9)
H17: at (-1.077, 2.716, 1.442); force (23.5, -44.7, 55.0)

## CSC(c1ccccc1)c1ccccc1

Energy above the relaxed shape: 995.6 kJ/mol

C1: at (2.227, -0.980, 2.560); force (-774.2, -320.6, -1909.2)
S2: at (0.530, -0.315, 2.236); force (28.8, 39.2, 220.0)
C3: at (0.030, -0.707, 0.474); force (51.9, -77.6, 383.4)
C4: at (0.981, -0.058, -0.342); force (66.6, -255.4, -474.6)
C5: at (1.383, -0.739, -1.539); force (-73.0, 127.7, 352.0)
C6: at (2.266, -0.337, -2.434); force (110.7, 765.5, -117.2)
C7: at (2.558, 1.135, -2.500); force (-429.6, -298.8, 1014.1)
C8: at (2.268, 1.900, -0.984); force (66.7, -300.7, -667.9)
C9: at (1.414, 1.173, -0.171); force (320.5, 220.0, -354.8)
C10: at (-1.375, -0.335, 0.509); force (147.9, 575.7, -454.3)
C11: at (-1.834, 1.020, -0.292); force (369.3, -989.6, 578.2)
C12: at (-3.062, 1.152, -0.335); force (-827.4, 459.4, -249.7)
C13: at (-4.064, 0.419, 0.218); force (388.7, -541.5, 368.2)
C14: at (-3.601, -0.746, 1.006); force (-524.9, -51.6, -237.0)
C15: at (-2.288, -1.145, 0.940); force (-210.2, -358.1, 383.5)
H16: at (2.684, -0.882, 3.254); force (829.0, 259.4, 1548.9)
H17: at (2.199, -2.069, 2.259); force (-3.6, 91.3, 68.2)
H18: at (2.970, -0.581, 1.712); force (-155.7, -41.7, 143.6)
H19: at (0.089, -1.764, 0.559); force (23.7, -103.8, -89.9)
H20: at (1.045, -1.673, -1.604); force (-146.8, -361.6, -38.4)
H21: at (2.344, -0.571, -3.413); force (51.3, -263.5, -256.4)
H22: at (3.243, 1.587, -2.993); force (408.4, 257.4, -388.5)
H23: at (2.676, 2.918, -0.896); force (-54.4, -65.0, 44.0)
H24: at (1.349, 1.712, 0.612); force (-164.2, 277.3, 595.7)
H25: at (-1.143, 1.572, -0.590); force (542.3, 452.9, -273.8)
H26: at (-3.501, 2.019, -0.890); force (67.6, -35.0, 26.0)
H27: at (-5.024, 0.676, 0.208); force (-353.7, 92.5, -26.5)
H28: at (-4.401, -1.666, 1.278); force (191.3, 293.3, -28.2)
H29: at (-2.130, -2.100, 1.590); force (52.8, 153.0, -159.4)

## CC/C=C/C=C\C=C\C(=O)OC

Energy above the relaxed shape: 23.6 kJ/mol

C1: at (-2.669, -2.911, -3.082); force (45.2, 66.0, -20.4)
C2: at (-1.170, -2.573, -2.814); force (-136.3, -522.2, 200.9)
C3: at (-0.905, -2.699, -1.318); force (14.8, 73.3, -67.5)
C4: at (-0.430, -1.672, -0.596); force (-1.0, -7.6, 14.2)
C5: at (-0.183, -1.770, 0.827); force (1.4, 2.8, 2.9)
C6: at (0.287, -0.791, 1.632); force (-0.4, -1.2, 2.3)
C7: at (0.628, 0.546, 1.206); force (-0.2, -0.4, -0.5)
C8: at (1.086, 1.492, 2.043); force (-0.5, 0.3, -0.6)
C9: at (1.410, 2.836, 1.538); force (0.9, -0.8, 1.3)
O10: at (1.306, 3.207, 0.393); force (-0.2, 0.8, -1.6)
O11: at (1.851, 3.628, 2.534); force (-0.2, -0.8, -0.2)
C12: at (2.188, 4.955, 2.124); force (0.7, 1.0, 2.0)
H13: at (-3.295, -2.140, -2.634); force (-7.8, -3.5, -2.3)
H14: at (-2.853, -2.921, -4.155); force (-9.4, -0.9, -1.2)
H15: at (-2.984, -3.874, -2.677); force (27.5, 4.2, 5.3)
H16: at (-0.895, -1.681, -3.182); force (90.3, 302.0, -120.3)
H17: at (-0.590, -3.406, -3.291); force (-21.2, 85.1, 9.8)
H18: at (-1.115, -3.638, -0.811); force (-4.5, -0.3, -23.1)
H19: at (-0.224, -0.734, -1.097); force (1.1, 1.0, 1.0)
H20: at (-0.403, -2.732, 1.278); force (0.2, 1.1, -0.7)
H21: at (0.421, -1.012, 2.684); force (0.1, 0.3, -0.7)
H22: at (0.515, 0.819, 0.165); force (0.0, 0.5, 0.2)
H23: at (1.229, 1.307, 3.098); force (0.2, -0.8, 1.6)
H24: at (2.517, 5.463, 3.024); force (-0.6, -0.7, -2.1)
H25: at (1.320, 5.450, 1.697); force (-0.7, 1.1, -0.2)
H26: at (2.982, 4.932, 1.382); force (0.5, 0.0, 0.0)

## Br/C=C(/C1CCC1)C1CC1

Energy above the relaxed shape: 405.2 kJ/mol

Br1: at (-1.906, 2.128, -2.399); force (10.8, 21.1, 46.1)
C2: at (-0.694, 0.836, -1.739); force (119.4, -81.0, 78.1)
C3: at (-0.092, 0.701, -0.499); force (-173.8, -223.1, -478.5)
C4: at (0.833, -0.454, -0.250); force (266.9, 278.8, -60.0)
C5: at (1.148, -1.486, -1.417); force (1292.6, 476.3, 1126.4)
C6: at (1.294, -2.533, -0.089); force (-36.0, -20.7, -204.6)
C7: at (0.440, -1.563, 0.747); force (223.3, 88.1, -52.1)
C8: at (-0.368, 1.616, 0.497); force (-123.6, 159.4, 177.0)
C9: at (-0.989, 1.289, 1.810); force (516.0, 115.0, 437.6)
C10: at (-1.725, 2.049, 0.901); force (-30.6, 494.0, 50.0)
H11: at (-0.458, 0.215, -2.594); force (13.3, -27.8, 33.7)
H12: at (1.869, 0.259, 0.111); force (-228.0, -258.0, -83.9)
H13: at (2.017, -1.339, -2.039); force (13.6, 6.6, 5.1)
H14: at (0.476, -1.804, -1.818); force (-1352.6, -545.1, -825.4)
H15: at (0.998, -3.606, -0.254); force (-2.0, 112.1, 22.7)
H16: at (2.325, -2.517, 0.153); force (84.8, 2.6, 64.1)
H17: at (-0.579, -1.696, 0.536); force (-151.1, -56.4, 44.3)
H18: at (0.736, -1.345, 1.787); force (-54.8, -48.9, -40.4)
H19: at (0.274, 2.413, 0.495); force (172.1, 173.0, 26.0)
H20: at (-1.039, 0.275, 1.938); force (-95.0, -215.9, 50.6)
H21: at (-0.331, 1.797, 2.683); force (-205.3, -111.0, -172.8)
H22: at (-1.841, 3.186, 1.201); force (-6.2, -244.9, -99.5)
H23: at (-2.510, 1.562, 0.497); force (-253.7, -94.4, -144.5)